**Bond strengths (calculated, gas phase, 298.15 K, ±2 kJ/mol)**

**CC(=O)Nc1ccccc1[N+](=O)[O-]**

| bond | radicals formed | bond dissociation enthalpy (kJ/mol) |
| --- | --- | --- |
| C-C | [CH3] + O=[C]Nc1ccccc1[N+](=O)[O-] | 373.7 |
| C-N | C[C]=O + [NH]c1ccccc1[N+](=O)[O-] | 363.0 |
| C-N | CC([NH])=O + O=[N+]([O-])c1[c]cccc1 | 470.9 |
| C-H | [CH2]C(=O)Nc1ccccc1[N+](=O)[O-] + [H] | 409.5 |
| N-H | CC(=O)[N]c1ccccc1[N+](=O)[O-] + [H] | 430.6 |
| C-H | CC(=O)Nc1[c]cccc1[N+](=O)[O-] + [H] | 470.7 |
| C-H | CC(=O)Nc1c[c]ccc1[N+](=O)[O-] + [H] | 472.8 |
| C-H | CC(=O)Nc1cc[c]cc1[N+](=O)[O-] + [H] | 478.2 |
| C-H | CC(=O)Nc1ccc[c]c1[N+](=O)[O-] + [H] | 479.3 |
| C-N | CC(=O)Nc1[c]cccc1 + O=[N+][O-] | 309.3 |

**CC(=O)Oc1ccccc1Br**

| bond | radicals formed | bond dissociation enthalpy (kJ/mol) |
| --- | --- | --- |
| C-C | [CH3] + O=[C]Oc1ccccc1Br | 396.8 |
| C-O | C[C]=O + [O]c1ccccc1Br | 317.9 |
| C-O | CC([O])=O + Brc1[c]cccc1 | 420.4 |
| C-Br | CC(=O)Oc1[c]cccc1 + [Br] | 345.5 |
| C-H | [CH2]C(=O)Oc1ccccc1Br + [H] | 413.5 |
| C-H | CC(=O)Oc1[c]cccc1Br + [H] | 479.5 |
| C-H | CC(=O)Oc1c[c]ccc1Br + [H] | 474.9 |
| C-H | CC(=O)Oc1cc[c]cc1Br + [H] | 474.6 |
| C-H | CC(=O)Oc1ccc[c]c1Br + [H] | 477.0 |

**CC(=O)Oc1ccccc1C**

| bond | radicals formed | bond dissociation enthalpy (kJ/mol) |
| --- | --- | --- |
| C-C | [CH3] + Cc1ccccc1O[C]=O | 393.0 |
| C-O | C[C]=O + Cc1ccccc1[O] | 313.8 |
| C-O | CC([O])=O + Cc1[c]cccc1 | 422.0 |
| C-C | CC(=O)Oc1[c]cccc1 + [CH3] | 441.7 |
| C-H | [CH2]C(=O)Oc1ccccc1C + [H] | 412.3 |
| C-H | CC(=O)Oc1[c]cccc1C + [H] | 479.1 |
| C-H | CC(=O)Oc1c[c]ccc1C + [H] | 473.7 |
| C-H | CC(=O)Oc1cc[c]cc1C + [H] | 473.4 |
| C-H | CC(=O)Oc1ccc[c]c1C + [H] | 471.8 |
| C-H | [CH2]c1ccccc1OC(C)=O + [H] | 379.7 |

**CC(=O)Oc1ccccc1C#N**

| bond | radicals formed | bond dissociation enthalpy (kJ/mol) |
| --- | --- | --- |
| C-C | [CH3] + N#Cc1ccccc1O[C]=O | 400.4 |
| C-O | C[C]=O + N#Cc1ccccc1[O] | 326.0 |
| C-O | CC([O])=O + N#Cc1[c]cccc1 | 423.9 |
| C-C | CC(=O)Oc1[c]cccc1 + [C]#N | 562.7 |
| C-H | [CH2]C(=O)Oc1ccccc1C#N + [H] | 414.1 |
| C-H | CC(=O)Oc1[c]cccc1C#N + [H] | 482.8 |
| C-H | CC(=O)Oc1c[c]ccc1C#N + [H] | 474.1 |
| C-H | CC(=O)Oc1cc[c]cc1C#N + [H] | 477.1 |
| C-H | CC(=O)Oc1ccc[c]c1C#N + [H] | 479.9 |